# Proton affinities (calculated, gas phase, 298.15 K, machine-learned potential, ±0.5 kcal/mol)

## COC(=O)c1cnc(C)nc1

ion formed: atom; proton affinity (kcal/mol)
COC(=O)c1cnc(C)[nH+]c1: N; 216.2
COC(=[OH+])c1cnc(C)nc1: O; 194.4
C[OH+]C(=O)c1cnc(C)nc1: O; 174.0

## COC(=O)c1cnc(C2CC2)nc1

COC(=O)c1cnc(C2CC2)[nH+]c1: N; 219.9
COC(=[OH+])c1cnc(C2CC2)nc1: O; 197.4

## COC(=O)c1cnc(CO)nc1

COC(=O)c1cnc(CO)[nH+]c1: N; 218.9
COC(=[OH+])c1cnc(CO)nc1: O; 190.2
C[OH+]C(=O)c1cnc(CO)nc1: O; 168.7